Enthalpies of isomers (calculated, isolated molecules, 298.15 K):

C3H5Br (±0.9 kJ/mol)

| isomer | relative enthalpy (kJ/mol) |
| --- | --- |
| C=CCBr | 4.5 |
| C/C=C\Br | 0.0 |

C7H7FOS (±1.9 kJ/mol)

| isomer | relative enthalpy (kJ/mol) |
| --- | --- |
| O/C(=C\F)Cc1cccs1 | 21.3 |
| COc1c(F)cccc1S | 0.0 |

C13H22N6OS (±1.3 kJ/mol)

| isomer | relative enthalpy (kJ/mol) |
| --- | --- |
| NC(=O)[C@H](n1cnnn1)[C@@]12CCCCNC[C@@H]1CSCC2 | 14.0 |
| NC(=O)[C@H](n1cnnn1)[C@]12CCCCNC[C@H]1CSCC2 | 9.6 |
| NC(=O)[C@H](n1cnnn1)[C@]12CCCCNC[C@@H]1CSCC2 | 6.6 |
| NC(=O)[C@H](n1cnnn1)[C@@]12CCCCNC[C@H]1CSCC2 | 0.0 |

C10H18O4 (±3 kJ/mol)

| isomer | relative enthalpy (kJ/mol) |
| --- | --- |
| COC(COC(C)=O)(OC)C1CCC1 | 248.9 |
| COC[C@H]1CCC[C@@H](OC)[C@@H]1C(=O)O | 139.5 |
| COC(=O)CC(=O)O[C@H](C)CC(C)C | 57.4 |
| C[C@H](CC(=O)O)OC(=O)CC(C)(C)C | 0.0 |

C10H13NO2 (±1 kJ/mol)

| isomer | relative enthalpy (kJ/mol) |
| --- | --- |
| NC(=O)[C@H]1CC[C@@H](c2ccco2)C1 | 0.9 |
| NC(=O)[C@H]1CC[C@H](c2ccco2)C1 | 0.0 |

C10H13N4O2PS (±3 kJ/mol)

| isomer | relative enthalpy (kJ/mol) |
| --- | --- |
| CSc1ncc([P@](C)CNC(C)=O)c2nonc12 | 113.3 |
| CP(C)[C@H](Cc1sccc1C(N)=O)c1nnno1 | 29.9 |
| CP(C)c1cncc(S(=O)(=O)Nc2ccc[nH]2)n1 | 0.0 |